Geometry (calculated, gas phase, Å, at the energy minimum)

COCC(=O)OCCC(C)=O, C7H12O4:

Rotational constants (GHz): 2.508, 0.467, 0.458

23
C7H12O4
H 2.1680 0.6900 -0.2522
H 2.3737 -0.3318 1.9365
C -1.1749 -0.2742 -3.9178
H -1.5267 1.4326 -2.0539
C -0.1240 0.1344 -1.1145
C 0.0948 -0.9229 3.6467
C 0.4933 0.2093 2.7387
H -0.5559 -1.6099 3.1043
C -1.4997 0.3947 -1.7023
H 1.0391 -1.1097 1.1238
H 1.5855 1.8874 0.9403
O -1.8577 -0.5072 -2.6998
H -0.1014 -0.4265 -3.8052
C 1.3633 -0.1610 1.5521
H -1.5662 -0.9860 -4.6376
O 0.1348 1.0442 -0.1632
H -1.3660 0.7418 -4.2761
O 0.6235 -0.7509 -1.4368
O 0.1600 1.3534 2.9487
C 1.4090 0.9151 0.4926
H 0.9750 -1.4896 3.9512
H -0.4231 -0.5371 4.5187
H -2.2242 0.3038 -0.8941

Cc1ccc(COCOCS)cc1, C10H14O2S:

Rotational constants (GHz): 2.092, 0.251, 0.246

27
C10H14O2S
H 4.1242 -2.8670 0.5315
O -1.4775 1.8957 -1.6560
H 4.4055 -1.3388 1.3581
C 1.4799 -1.3071 1.9816
H 1.8257 -1.3025 3.0075
C -2.7867 2.3596 -1.8713
H -1.8746 -0.5296 -1.0000
C -0.2717 -0.8800 0.3728
O -1.8730 0.9596 0.4436
H 2.5110 -2.1081 -1.1334
S -3.0092 4.1422 -1.6080
C 1.8651 -1.7629 -0.3365
C 2.3357 -1.7583 0.9731
H -0.0530 1.5968 -0.2963
C 0.1954 -0.8749 1.6881
H -2.4004 -0.9625 0.6341
H -0.4542 -0.5258 2.4803
H -3.0372 2.1135 -2.8971
H -1.2695 2.8375 0.1661
H 0.2314 -1.3233 -1.6604
C -1.6629 -0.4013 0.0635
H 3.7734 -2.7132 2.2544
C 3.7358 -2.1974 1.2964
C 0.5774 -1.3233 -0.6345
C -1.1092 1.8649 -0.2974
H -2.2885 4.5260 -2.6668
H -3.4930 1.8799 -1.1936

N#CCC=C=CS, C5H5NS:

Rotational constants (GHz): 5.234, 0.832, 0.745

12
C5H5NS
H 1.7039 -1.6507 1.8822
H 1.9357 1.5952 1.3869
C -1.4161 -0.2153 -0.6967
H -1.9507 -1.0138 -1.2122
C 1.5340 -0.6924 1.4095
S 2.3338 0.6424 2.2370
H -1.7609 -0.1927 0.3349
H 0.5308 -0.5243 -1.7263
C -1.7666 1.0527 -1.3420
C 0.8045 -0.5941 0.3307
C 0.0738 -0.4617 -0.7455
N -2.0222 2.0547 -1.8586